## Deprotonation enthalpies (calculated, isolated molecules, 298.15 K, ±0.02 eV)

### COc1c[nH]c(O)n1

{"ion_formed": "COc1c[nH]c([O-])n1", "atom": "O", "deprotonation_enthalpy_ev": 14.833}
{"ion_formed": "COc1c[n-]c(O)n1", "atom": "N", "deprotonation_enthalpy_ev": 15.055}

### SC1CC(Br)CO1

{"ion_formed": "[S-]C1CC(Br)CO1", "atom": "S", "deprotonation_enthalpy_ev": 14.822}